Conformers (computed, isolated molecules, atoms numbered as in the SMILES, hydrogens last, machine-learned potential, ±0.1 kcal/mol)

O=C(O)C/C(Cc1cccs1)=N\O:

conformer: shape, energy above the lowest (kcal/mol)
1: O1-C2-O3-H14 0°; O1-C2-C4-C5 -6°; C2-C4-C5-C6 72°; C4-C5-C6-C7 54°; C5-C6-C7-C8 -113°, 0.00
2: O1-C2-O3-H14 0°; O1-C2-C4-C5 3°; C2-C4-C5-C6 61°; C4-C5-C6-C7 53°; C5-C6-C7-C8 73°, 0.43
3: O1-C2-O3-H14 0°; O1-C2-C4-C5 12°; C2-C4-C5-C6 -78°; C4-C5-C6-C7 -60°; C5-C6-C7-C8 -62°, 0.45
4: O1-C2-O3-H14 177°; O1-C2-C4-C5 -113°; C2-C4-C5-C6 96°; C4-C5-C6-C7 63°; C5-C6-C7-C8 -111°; hydrogen bond O3-H···O13 1.87 Å, 0.74
5: O1-C2-O3-H14 0°; O1-C2-C4-C5 2°; C2-C4-C5-C6 99°; C4-C5-C6-C7 -59°; C5-C6-C7-C8 96°, 1.40

CS(=O)(=O)/C=N\C[C@H]1CO1:

1: C1-S2-C5-N6 -80°; C5-N6-C7-C8 114°; N6-C7-C8-C9 -151°, 0.00
2: C1-S2-C5-N6 80°; C5-N6-C7-C8 -109°; N6-C7-C8-C9 -17°, 0.58
3: C1-S2-C5-N6 -72°; C5-N6-C7-C8 -119°; N6-C7-C8-C9 99°, 1.93